Vibrations of COC(=O)c1ccc(CO)o1, C7H8O4, computed (gas phase, harmonic):

Vibrational wavenumbers, cm⁻¹: 50, 63, 101, 123, 149, 158, 214, 275, 320, 348, 394, 432, 510, 615, 644, 757, 778, 809, 822, 888, 951, 958, 993, 1035, 1039, 1066, 1172, 1186, 1206, 1229, 1241, 1277, 1341, 1374, 1415, 1425, 1480, 1496, 1502, 1509, 1577, 1641, 1795, 3031, 3067, 3130, 3150, 3182, 3264, 3280, 3833
Zero-point energy: 385 kJ/mol
Entropy at 298.15 K (vibrations below 60 cm^-1 counted as 60): 432.0 J/(mol K)
Rotational constants (GHz): 2.916, 0.579, 0.498